Calculated geometry and vibrations (isolated molecules, Å, at the energy minimum)

FC(F)(F)[C@@H]1CCC[C@H]2CCCC[C@@H]2O1, C11H17F3O

32
FC(F)(F)[C@@H]1CCC[C@H]2CCCC[C@@H]2O1
F -0.6880 -3.7733 -0.0508
H -2.6069 -0.6798 -0.8914
H 0.5940 1.6700 -2.0584
H 2.5745 -1.9073 1.3685
C -2.1564 1.2477 -1.7847
H 1.0121 0.4711 2.3954
F 1.1887 -4.1522 0.9404
H 2.7355 0.2925 2.1716
C 1.7685 0.0701 1.7193
H -1.3530 3.1777 -2.3318
C 1.6249 -1.4513 1.6516
H 2.1738 1.7596 0.4605
C 0.1250 2.1105 -1.1715
H 0.7048 3.0006 -0.9200
H -2.4886 0.6411 0.2647
C 1.6469 0.8062 0.3818
O -0.5864 -1.1140 0.6427
H -0.1796 -0.5641 -1.2959
H -3.1987 1.5217 -1.9491
C 0.5753 -1.9042 0.6422
F -0.5111 -3.4546 2.0704
C -0.6087 -0.1238 -0.3834
H 2.1503 0.2495 -0.4167
C -1.3184 2.4867 -1.4887
C 0.1286 -3.3304 0.9078
H -1.8014 0.7869 -2.7114
C 0.2033 1.1125 -0.0162
H -1.7452 3.0115 -0.6291
C -2.0574 0.2305 -0.6517
H 1.3700 -1.8327 2.6408
H 1.0104 -1.9223 -0.3622
H -0.2867 1.5639 0.8553

Vibrational wavenumbers, cm⁻¹: 52, 59, 101, 107, 145, 212, 232, 249, 272, 308, 313, 359, 368, 408, 416, 450, 493, 509, 528, 560, 586, 621, 707, 770, 798, 840, 861, 864, 910, 916, 938, 953, 978, 992, 1040, 1068, 1077, 1084, 1109, 1120, 1133, 1152, 1156, 1181, 1191, 1208, 1222, 1232, 1268, 1280, 1283, 1294, 1318, 1322, 1341, 1349, 1364, 1369, 1379, 1383, 1389, 1391, 1401, 1413, 1424, 1447, 1488, 1492, 1494, 1497, 1500, 1507, 1510, 2958, 2998, 3008, 3015, 3021, 3026, 3028, 3039, 3042, 3052, 3062, 3070, 3080, 3084, 3085, 3097, 3105
Zero-point energy: 172.3 kcal/mol
Entropy at 298.15 K (vibrations below 60 cm^-1 counted as 60): 477.0 J/(mol K)
Rotational constants (GHz): 1.079, 0.377, 0.307

Fc1ccc(C[SiH3])cc1, C7H9FSi

18
Fc1ccc(C[SiH3])cc1
Si -1.5217 0.8684 -2.0880
C 0.6937 0.9278 0.7282
C 0.6117 -0.7663 2.4016
H 0.8406 1.9637 0.4519
H -1.9326 1.9920 -1.2234
F 0.7164 -1.1319 3.6912
C 0.8012 0.5605 2.0646
H 0.9000 1.2542 -1.9188
C 0.3190 -1.7293 1.4544
H -0.0135 -2.0862 -0.6272
H -2.4010 -0.2877 -1.8245
H 0.1806 -2.7561 1.7580
C 0.4049 -0.0132 -0.2612
H -1.6607 1.2698 -3.5031
H 1.0293 1.2826 2.8343
C 0.2151 -1.3413 0.1237
H 0.5611 -0.4085 -2.3631
C 0.2557 0.4015 -1.6987

Vibrational wavenumbers, cm⁻¹: 33, 77, 143, 175, 306, 358, 419, 424, 444, 509, 520, 600, 646, 708, 761, 776, 826, 850, 854, 860, 943, 954, 964, 966, 973, 1035, 1095, 1137, 1176, 1192, 1242, 1265, 1316, 1334, 1448, 1457, 1550, 1642, 1659, 2246, 2253, 2255, 3046, 3098, 3179, 3180, 3214, 3216
Zero-point energy: 84.8 kcal/mol
Entropy at 298.15 K (vibrations below 60 cm^-1 counted as 60): 391.8 J/(mol K)
Rotational constants (GHz): 3.742, 0.677, 0.635